# Conformers, computed (isolated molecules, atoms numbered as in the SMILES, hydrogens last, from a machine-learned potential, ±0.4 kJ/mol)

## COC(=O)CNC(=O)NCCl

conformer	shape	relative energy (kJ/mol)
1	C1-O2-C3-O4 0°; O2-C3-C5-N6 175°; C3-C5-N6-C7 163°; C5-N6-C7-O8 9°; N6-C7-N9-C10 -165°	0.00
2	C1-O2-C3-O4 1°; O2-C3-C5-N6 -174°; C3-C5-N6-C7 -165°; C5-N6-C7-O8 -6°; N6-C7-N9-C10 -6°	2.98
3	C1-O2-C3-O4 -1°; O2-C3-C5-N6 -172°; C3-C5-N6-C7 83°; C5-N6-C7-O8 17°; N6-C7-N9-C10 168°	4.68
4	C1-O2-C3-O4 2°; O2-C3-C5-N6 15°; C3-C5-N6-C7 69°; C5-N6-C7-O8 8°; N6-C7-N9-C10 2°	7.96
5	C1-O2-C3-O4 -1°; O2-C3-C5-N6 143°; C3-C5-N6-C7 89°; C5-N6-C7-O8 148°; N6-C7-N9-C10 -174°; hydrogen bond N9-H···O4 1.99 Å	10.04

## COC(=O)CNC(=O)NCN

conformer	shape	relative energy (kJ/mol)
1	C1-O2-C3-O4 -1°; O2-C3-C5-N6 173°; C3-C5-N6-C7 158°; C5-N6-C7-O8 10°; N6-C7-N9-C10 -170°	0.00
2	C1-O2-C3-O4 -1°; O2-C3-C5-N6 -167°; C3-C5-N6-C7 73°; C5-N6-C7-O8 14°; N6-C7-N9-C10 -172°	2.62
3	C1-O2-C3-O4 1°; O2-C3-C5-N6 -173°; C3-C5-N6-C7 -160°; C5-N6-C7-O8 -10°; N6-C7-N9-C10 169°	10.22
4	C1-O2-C3-O4 -1°; O2-C3-C5-N6 -168°; C3-C5-N6-C7 74°; C5-N6-C7-O8 14°; N6-C7-N9-C10 -172°	10.75
5	C1-O2-C3-O4 0°; O2-C3-C5-N6 -19°; C3-C5-N6-C7 -177°; C5-N6-C7-O8 8°; N6-C7-N9-C10 -22°; hydrogen bond N6-H···N11 2.14 Å	12.55